Calculated bonds broken and formed (gas phase, 298.15 K, bond dissociation enthalpies in kJ/mol, machine-learned potential, ±2 kJ/mol)

CN(C)C=N + hydrogen fluoride, F -> N=CF + dimethylamine, CNC
Broken: C-N in CN(C)C=N 383.0, F-H in hydrogen fluoride, F 570.3
Formed: C-F in N=CF 497.7, N-H in dimethylamine, CNC 392.6
ΔH = 953.3 - 890.3 = 63.0 kJ/mol

C#Cc1cc(CO)on1 + chloromethane, CCl -> C#Cc1cc(C)on1 + OCCl
Broken: C-C in C#Cc1cc(CO)on1 444.2, C-Cl in chloromethane, CCl 349.7
Formed: C-C in C#Cc1cc(C)on1 472.9, C-Cl in OCCl 348.1
ΔH = 793.9 - 821.0 = -27.1 kJ/mol

O=C(O)C1CCSN1 + ammonia, N -> NC(=O)O + C1CNSC1
Broken: C-C in O=C(O)C1CCSN1 363.8, N-H in ammonia, N 448.6
Formed: C-N in NC(=O)O 435.2, C-H in C1CNSC1 397.4
ΔH = 812.4 - 832.6 = -20.2 kJ/mol